Isomers (computed, isolated molecules, 298.15 K, machine-learned potential, ±0.013 eV):

**C14H13NOS**

isomer: ΔH relative to the lowest isomer listed (eV)
- C[S@](=O)/C=C/c1cccc(-c2ccncc2)c1: 0.000
- C[S@](=O)/C=C\c1cccc(-c2ccncc2)c1: 0.127

**C12H15BFN3O5**

- Cc1ccc2c(c1)N[C@](B(O)O)([N+](=O)[O-])[C@H](/C=N\O)C[C@@H]2F: 0.000
- Cc1ccc2c(c1)N[C@](B(O)O)([N+](=O)[O-])[C@H](/C=N/O)C[C@@H]2F: 0.020
- Cc1ccc2c(c1)N[C@](B(O)O)([N+](=O)[O-])[C@H](/C=N/O)C[C@H]2F: 0.034
- Cc1ccc2c(c1)N[C@](B(O)O)([N+](=O)[O-])[C@H](/C=N\O)C[C@H]2F: 0.231